Calculated forces (kJ/mol/Å, ±0.9) and positions (Å), distorted molecules. Atoms in the order of the SMILES, hydrogens last

C=CCC(=O)OC(=O)COC:

Energy above the relaxed shape: 26.6 kJ/mol

21
forces, positions
C -1.7 -106.8 201.6 0.259 2.980 -1.554
C -123.5 90.3 -87.5 1.107 2.258 -0.762
C -168.3 -9.8 -23.8 0.717 1.692 0.570
C 38.1 92.5 -13.8 0.996 0.218 0.677
O 10.7 -69.8 -22.4 1.542 -0.418 -0.170
O -4.0 69.4 -11.2 0.664 -0.270 1.905
C -103.3 64.0 -229.7 0.361 -1.591 2.019
O 82.0 -169.8 252.1 0.699 -2.182 2.956
C 132.4 131.4 -150.5 -0.478 -2.195 0.902
O 3.7 0.3 78.4 -1.215 -1.182 0.235
C -83.7 -144.4 12.5 -1.503 -1.496 -1.103
H 44.8 24.0 -77.4 0.548 3.416 -2.470
H 67.5 -18.7 -7.2 -0.788 3.163 -1.251
H 15.0 1.3 -9.0 2.121 2.080 -1.079
H 12.4 5.7 33.4 1.217 2.212 1.375
H 115.7 10.4 -13.0 -0.399 1.787 0.743
H -92.2 -86.8 48.6 -1.068 -2.958 1.321
H -23.9 0.9 51.7 0.233 -2.631 0.167
H -16.2 45.7 -10.1 -2.109 -0.708 -1.506
H 17.7 -12.4 -10.9 -0.594 -1.597 -1.686
H 76.8 82.6 -11.5 -2.126 -2.442 -1.149

Bond to hydrogen, length, relaxed length, force on H away from its neighbour:
C1–H12 1.055 1.080 89.4
C1–H13 1.105 1.083 -69.0
C2–H14 1.077 1.081 16.6
C3–H15 1.081 1.093 33.4
C3–H16 1.133 1.089 -115.0
C9–H17 1.052 1.091 134.1
C9–H18 1.112 1.093 -49.8
C11–H19 1.073 1.085 46.5
C11–H20 1.085 1.093 21.8
C11–H21 1.134 1.091 -110.7

COc1ccc([C@@H]2C(=O)N[C@@H]2[S@@](C)=O)cc1:

Energy above the relaxed shape: 51.7 kJ/mol

29
forces, positions
C -32.0 16.1 143.1 0.811 -0.643 4.476
O 61.6 1.0 -266.8 1.575 -0.927 3.373
C -80.2 71.4 227.8 1.196 -0.346 2.153
C -48.5 -17.2 34.0 1.962 -0.622 1.039
C 36.9 10.1 8.7 1.619 -0.095 -0.187
C -10.9 -19.3 96.6 0.529 0.746 -0.329
C -119.7 182.6 28.3 0.212 1.278 -1.673
C 190.5 -37.7 105.6 -1.273 1.843 -1.929
O -96.0 78.0 34.3 -1.975 2.619 -1.375
N -137.4 -94.3 -189.2 -1.360 1.078 -3.023
C 117.7 -51.2 -65.7 -0.122 0.394 -2.864
S -81.9 -60.9 -271.3 -0.236 -1.408 -2.651
C 55.7 -14.3 141.3 -1.453 -1.518 -1.391
O 108.4 59.0 217.8 -0.952 -1.810 -3.978
C 9.5 26.5 -79.8 -0.218 1.055 0.831
C 113.7 -106.7 -210.1 0.112 0.572 2.098
H 1.8 -9.5 5.0 0.823 0.427 4.715
H 0.9 -7.9 -5.6 -0.231 -0.958 4.373
H -37.9 33.4 -23.0 1.287 -1.207 5.295
H 65.8 -41.0 -2.6 2.770 -1.297 1.163
H 6.5 -9.2 -31.3 2.254 -0.317 -1.025
H 3.9 -44.2 0.6 0.878 2.110 -1.952
H 51.1 26.3 50.0 -2.117 0.868 -3.686
H -37.7 -8.7 21.9 0.578 0.482 -3.714
H -27.0 26.6 -63.8 -0.985 -1.343 -0.399
H -40.6 23.1 -4.6 -2.283 -0.868 -1.586
H -37.2 -45.9 -31.4 -1.738 -2.552 -1.364
H 5.3 2.1 17.2 -1.077 1.703 0.699
H -42.1 11.6 112.7 -0.520 0.842 2.887

Bond to hydrogen, length, relaxed length, force on H away from its neighbour:
C1–H17 1.096 1.091 -8.2
C1–H18 1.093 1.092 1.9
C1–H19 1.102 1.084 -50.5
C4–H20 1.060 1.081 76.0
C5–H21 1.075 1.084 30.2
C7–H22 1.102 1.092 -31.2
N10–H23 1.028 1.009 -75.3
C11–H24 1.105 1.090 -41.4
C13–H25 1.111 1.086 -64.2
C13–H26 1.072 1.089 46.3
C13–H27 1.073 1.088 53.3
C15–H28 1.084 1.083 -5.0
C16–H29 1.046 1.079 113.4